# Conformers (computed, isolated molecules, atoms numbered as in the SMILES, hydrogens last, from a machine-learned potential, ±0.1 kcal/mol)

## CC(=O)OCC(C)(C)Br

conformer: shape | energy above the lowest (kcal/mol)
1: C1-C2-O4-C5 180°; C2-O4-C5-C6 179°; O4-C5-C6-C7 -64° | 0.00
2: C1-C2-O4-C5 178°; C2-O4-C5-C6 179°; O4-C5-C6-C7 -64° | 0.04
3: C1-C2-O4-C5 179°; C2-O4-C5-C6 104°; O4-C5-C6-C7 61° | 0.04
4: C1-C2-O4-C5 179°; C2-O4-C5-C6 -178°; O4-C5-C6-C7 -54° | 0.43
5: C1-C2-O4-C5 179°; C2-O4-C5-C6 -101°; O4-C5-C6-C7 55° | 0.45

## C=C[C@@]12CCN[C@@]1(/N=C(/F)NC(=O)c1nnsn1)CC[C@@H](Br)C2

1: C1-C2-C3-C4 -6°; N6-C7-N8-C9 44°; N8-C9-N11-C12 164°; C9-N11-C12-O13 -4°; N11-C12-C14-N15 4°; hydrogen bond N11-H···N6 1.88 Å | 0.00
2: C1-C2-C3-C4 131°; N6-C7-N8-C9 43°; N8-C9-N11-C12 164°; C9-N11-C12-O13 -3°; N11-C12-C14-N15 4°; hydrogen bond N11-H···N6 1.89 Å | 0.28
3: C1-C2-C3-C4 -5°; N6-C7-N8-C9 46°; N8-C9-N11-C12 162°; C9-N11-C12-O13 -3°; N11-C12-C14-N15 -179°; hydrogen bond N11-H···N6 1.90 Å | 0.83
4: C1-C2-C3-C4 129°; N6-C7-N8-C9 42°; N8-C9-N11-C12 167°; C9-N11-C12-O13 -4°; N11-C12-C14-N15 -178°; hydrogen bond N11-H···N6 1.89 Å | 1.24

## C=C[C@@]12CCN[C@@]1(/N=C(/F)NC(=O)c1nnsn1)CC[C@H](Br)C2

1: C1-C2-C3-C4 4°; N6-C7-N8-C9 44°; N8-C9-N11-C12 166°; C9-N11-C12-O13 -4°; N11-C12-C14-N15 -177°; C2 on C3 axial; C4 on C3 equatorial; N6 on C7 equatorial; N8 on C7 axial; Br22 on C21 equatorial; hydrogen bond N11-H···N6 1.89 Å | 0.00
2: C1-C2-C3-C4 2°; N6-C7-N8-C9 50°; N8-C9-N11-C12 160°; C9-N11-C12-O13 167°; N11-C12-C14-N15 138°; C2 on C3 axial; C4 on C3 equatorial; N6 on C7 equatorial; N8 on C7 axial; Br22 on C21 equatorial; hydrogen bond N11-H···N6 1.93 Å | 1.23
3: C1-C2-C3-C4 5°; N6-C7-N8-C9 49°; N8-C9-N11-C12 163°; C9-N11-C12-O13 166°; N11-C12-C14-N15 137°; C2 on C3 axial; C4 on C3 equatorial; N6 on C7 equatorial; N8 on C7 axial; Br22 on C21 equatorial; hydrogen bond N11-H···N6 1.92 Å | 1.24
4: C1-C2-C3-C4 110°; N6-C7-N8-C9 50°; N8-C9-N11-C12 158°; C9-N11-C12-O13 166°; N11-C12-C14-N15 -43°; C2 on C3 axial; C4 on C3 equatorial; N6 on C7 equatorial; N8 on C7 axial; Br22 on C21 equatorial; hydrogen bond N11-H···N6 1.95 Å | 1.33
5: C1-C2-C3-C4 -104°; N6-C7-N8-C9 44°; N8-C9-N11-C12 166°; C9-N11-C12-O13 -4°; N11-C12-C14-N15 -177°; C2 on C3 axial; C4 on C3 equatorial; N6 on C7 equatorial; N8 on C7 axial; Br22 on C21 equatorial; hydrogen bond N11-H···N6 1.89 Å | 2.23

## C=C[C@@]12CCN[C@@]1(/N=C(\F)NC(=O)c1nnsn1)CC[C@H](Br)C2

1: C1-C2-C3-C4 106°; N6-C7-N8-C9 58°; N8-C9-N11-C12 4°; C9-N11-C12-O13 2°; N11-C12-C14-N15 -1°; C2 on C3 axial; C4 on C3 equatorial; N6 on C7 equatorial; N8 on C7 axial; Br22 on C21 equatorial | 0.00
2: C1-C2-C3-C4 107°; N6-C7-N8-C9 59°; N8-C9-N11-C12 -1°; C9-N11-C12-O13 170°; N11-C12-C14-N15 103°; C2 on C3 axial; C4 on C3 equatorial; N6 on C7 equatorial; N8 on C7 axial; Br22 on C21 equatorial | 0.13
3: C1-C2-C3-C4 106°; N6-C7-N8-C9 59°; N8-C9-N11-C12 179°; C9-N11-C12-O13 -1°; N11-C12-C14-N15 1°; C2 on C3 axial; C4 on C3 equatorial; N6 on C7 equatorial; N8 on C7 axial; Br22 on C21 equatorial | 0.23
4: C1-C2-C3-C4 107°; N6-C7-N8-C9 58°; N8-C9-N11-C12 3°; C9-N11-C12-O13 1°; N11-C12-C14-N15 179°; C2 on C3 axial; C4 on C3 equatorial; N6 on C7 equatorial; N8 on C7 axial; Br22 on C21 equatorial | 1.08

## C=C[C@@]12CCN[C@]1(/N=C(/F)NC(=O)c1nnsn1)CC[C@@H](Br)C2

1: C1-C2-C3-C4 9°; N6-C7-N8-C9 39°; N8-C9-N11-C12 154°; C9-N11-C12-O13 5°; N11-C12-C14-N15 8°; hydrogen bond N11-H···N6 1.91 Å | 0.00
2: C1-C2-C3-C4 9°; N6-C7-N8-C9 40°; N8-C9-N11-C12 151°; C9-N11-C12-O13 5°; N11-C12-C14-N15 -170°; hydrogen bond N11-H···N6 1.92 Å | 2.14
3: C1-C2-C3-C4 7°; N6-C7-N8-C9 36°; N8-C9-N11-C12 168°; C9-N11-C12-O13 168°; N11-C12-C14-N15 -55°; hydrogen bond N11-H···N6 1.92 Å | 3.04
4: C1-C2-C3-C4 -154°; N6-C7-N8-C9 41°; N8-C9-N11-C12 156°; C9-N11-C12-O13 2°; N11-C12-C14-N15 7°; hydrogen bond N11-H···N6 1.91 Å | 4.30
5: C1-C2-C3-C4 180°; N6-C7-N8-C9 44°; N8-C9-N11-C12 155°; C9-N11-C12-O13 1°; N11-C12-C14-N15 -172°; hydrogen bond N11-H···N6 1.93 Å | 5.19

## CC(=O)N[C@@H]1C[C@@]23CCCC[C@@H]2CC[C@H]3CN[C@@H](O)[C@H]1C

1: C1-C2-N4-C5 -180°; C2-N4-C5-C6 -85°; N17-C18-O19-H47 -44°; C6 on C7 axial; C15 on C7 equatorial; C13 on C12 axial | 0.00
2: C1-C2-N4-C5 178°; C2-N4-C5-C6 -79°; N17-C18-O19-H47 46° | 3.96
3: C1-C2-N4-C5 176°; C2-N4-C5-C6 -79°; N17-C18-O19-H47 54° | 5.22
4: C1-C2-N4-C5 -179°; C2-N4-C5-C6 58°; N17-C18-O19-H47 178°; C6 on C7 axial; C15 on C7 equatorial; C13 on C12 axial | 6.14
5: C1-C2-N4-C5 -178°; C2-N4-C5-C6 -82°; N17-C18-O19-H47 48° | 6.74